Calculated vibrations of COC/C(O)=C\c1ccc(C)cc1, C11H14O2 (gas phase, harmonic)

Frequencies (harmonic, cm-1): 35, 39, 63, 85, 120, 130, 178, 186, 277, 317, 332, 345, 397, 416, 432, 469, 515, 568, 575, 636, 666, 727, 777, 820, 845, 853, 865, 904, 945, 965, 984, 1008, 1039, 1043, 1064, 1126, 1133, 1189, 1194, 1204, 1223, 1242, 1261, 1286, 1318, 1320, 1341, 1376, 1418, 1429, 1445, 1479, 1496, 1496, 1501, 1502, 1517, 1555, 1611, 1663, 1736, 3014, 3038, 3044, 3078, 3099, 3103, 3126, 3150, 3165, 3167, 3170, 3184, 3191, 3741
Zero-point energy: 6.196 eV
Entropy at 298.15 K (vibrations below 60 cm^-1 counted as 60): 479.3 J/(mol K)
Rotational constants (GHz): 1.756, 0.371, 0.347